Electron affinities of radicals, calculated (isolated molecules, 298.15 K, ±1.7 kJ/mol)

radical: anion; electron affinity (kJ/mol)
CC=CC(=O)[CH]SC: CC=CC(=O)[CH-]SC; 179
[CH2]C(=O)N=CCOC: [CH2-]C(=O)N=CCOC; 210
[NH]CO: [NH-]CO; 126
NC[O]: NC[O-]; 188